Calculated isomers (isolated molecules, 298.15 K, machine-learned potential, ±0.2 kcal/mol)

C6H7FN4:

isomer	relative enthalpy (kcal/mol)
C[C@H](c1c[nH]nn1)[C@H](F)C#N	0.3
C[C@H](c1c[nH]nn1)[C@@H](F)C#N	0.0

C11H12N2:

isomer	relative enthalpy (kcal/mol)
C/N=C(\CC#N)Cc1ccccc1	0.8
C/N=C(/CC#N)Cc1ccccc1	0.0

C8H13F3N2O3S:

isomer	relative enthalpy (kcal/mol)
O=S(=O)(NC1CC1)[C@H]1CCN[C@H]1OC(F)(F)F	2.1
O=S(=O)(NC1CC1)[C@H]1CCN[C@@H]1OC(F)(F)F	0.0

C14H22:

isomer	relative enthalpy (kcal/mol)
C=CC[C@H](C=C)C[C@H](C=C)C1CCC1	2.0
C=CC[C@H](C=C)C[C@@H](C=C)C1CCC1	0.0